## Isomers of C5H5F2N (computed, gas phase, 298.15 K, from a machine-learned potential, ±0.8 kJ/mol)

isomer: relative enthalpy (kJ/mol)
N#CC/C=C\C(F)F: 13.1
N#CC/C=C/C(F)F: 0.0